Enthalpies of isomers (computed, gas phase, 298.15 K, ±0.3 kcal/mol)

C14H24N4OS:

isomer                                             relative enthalpy (kcal/mol)
O=C(NC1CCCCC1)N[C@@]12N[C@@H]1SC[C@@H]1CCN[C@H]12  3.1
O=C(NC1CCCCC1)N[C@@]12N[C@@H]1SC[C@H]1CCN[C@@H]12  2.7
O=C(NC1CCCCC1)N[C@@]12N[C@@H]1SC[C@H]1CCN[C@H]12   0.0

C9H12O4:

isomer                     relative enthalpy (kcal/mol)
C=C/C=C(/OC(C)=O)C(=O)COC  3.8
C=C/C=C(\OC(C)=O)C(=O)COC  0.0

C5H9N3:

isomer                      relative enthalpy (kcal/mol)
[N-]=[N+]=NCCC1CC1          54.3
CCC/C=C\N=[N+]=[N-]         44.4
C=C(C)[C@@H](C)N=[N+]=[N-]  42.7
CN(C)[C@@H]1N[C@H]1C#N      36.6
CN(/C=C\N)CC#N              21.7
C=C[C@@](N)(C#N)CN          15.0
CC(C)n1ccnn1                14.4
CC(C)c1c[nH]nn1             12.5
CN(C)c1cnc[nH]1             7.1
CN(C)c1c[nH]cn1             4.0
CC(C)c1nnc[nH]1             0.2
CCc1cc(N)n[nH]1             0.0